Heats of reaction, computed (isolated molecules, 298.15 K, ±3 kJ/mol)

reaction: reaction enthalpy (kJ/mol)
ClC1CCC(C2CC2)O1 + Cl -> C1COC(C2CC2)C1 + ClCl: 150
ClC1CCOC1C1CC1 + Cl -> C1COC(C2CC2)C1 + ClCl: 128
C=C(C)C1OCCC1Cl + Cl -> C=C(C)C1CCCO1 + ClCl: 125
CC(C)C1CCCO1 -> C=C(C)C1CCCO1 + [H][H]: 123
CC=CC1CCCO1 -> CC#CC1CCCO1 + [H][H]: 170
ClCC#CC1CCCO1 + Cl -> CC#CC1CCCO1 + ClCl: 102